Computed bond lengths and angles of CP(C)[C@@H]1[C@@H]([C@H](/C=N/O)CCc2ccccc2)CCO[C@@H]1C#N (gas phase, atoms numbered as in the SMILES, hydrogens last)

bond,length (Å)
C1-P2,1.839
P2-C3,1.838
P2-C4,1.869
C4-C5,1.542
C5-C6,1.550
C6-C7,1.497
C7=N8,1.274
N8-O9,1.406
C6-C10,1.532
C10-C11,1.535
C11-C12,1.505
C12:C13,1.395
C13:C14,1.392
C14:C15,1.390
C15:C16,1.392
C16:C17,1.390
C5-C18,1.533
C18-C19,1.512
C19-O20,1.425
O20-C21,1.409
C21-C22,1.483
C22#N23,1.156
C21-C4,1.537
C17:C12,1.396

angle,value (degrees)
C1-P2-C3,99.6
C1-P2-C4,101.3
C3-P2-C4,105.6
P2-C4-C5,115.4
P2-C4-C21,116.6
C5-C4-C21,109.9
C4-C5-C6,116.4
C4-C5-C18,108.3
C6-C5-C18,107.9
C5-C6-C7,112.1
C5-C6-C10,114.9
C7-C6-C10,110.2
C6-C7-N8,119.7
C7-N8-O9,110.5